# Electron affinities of radicals, calculated (isolated molecules, 298.15 K, ±2 kJ/mol)

radical,anion,electron affinity (kJ/mol)
CN(C)CC(C)(C)[NH],CN(C)CC(C)(C)[NH-],96.5
[CH2]S(=O)(=O)C(C)(C)CN(C)C,[CH2-]S(=O)(=O)C(C)(C)CN(C)C,211.9